Vibrations of C/C(Br)=C/C(F)F, C4H5BrF2 (computed, gas phase, harmonic):

Frequencies (harmonic, cm-1): 29, 123, 139, 206, 278, 400, 401, 438, 515, 571, 631, 841, 1021, 1066, 1067, 1088, 1150, 1180, 1286, 1380, 1418, 1423, 1479, 1496, 1726, 3046, 3122, 3137, 3141, 3176
Zero-point energy: 221.2 kJ/mol
Entropy at 298.15 K (vibrations below 60 cm^-1 counted as 60): 375.3 J/(mol K)
Rotational constants (GHz): 2.719, 0.926, 0.792